Computed heats of reaction (gas phase, 298.15 K, ±0.8 kcal/mol):

reaction	heat of reaction (kcal/mol)
C=Cc1nc(C(C)(C)C)cs1 + water, O ⇌ CC(O)c1nc(C(C)(C)C)cs1	-10.4
C=Cc1nc(C(C)(C)C)cs1 + 1,3-butadiene, C=CC=C ⇌ CC(C)(C)c1csc(C2CC=CCC2)n1	-38.1
COc1cnccc1C#N + nitric acid, O[N+](=O)[O-] ⇌ COc1cnc([N+](=O)[O-])cc1C#N + water, O	-27.1
COc1cnccc1C#N + nitric acid, O[N+](=O)[O-] ⇌ COc1cncc([N+](=O)[O-])c1C#N + water, O	-21.5